Calculated reaction energies (gas phase, 298.15 K, machine-learned potential, ±0.7 kcal/mol)

reaction: type; ΔH (kcal/mol)
O=c1ccoc(-c2ccccc2)c1 + O[N+](=O)[O-] (nitric acid) = O=c1ccoc(-c2cccc([N+](=O)[O-])c2)c1 + O (water): nitration of the aromatic ring with nitric acid; -29.3
O=c1ccoc(-c2ccccc2)c1 + O[N+](=O)[O-] (nitric acid) = O=c1cc(-c2ccccc2)occ1[N+](=O)[O-] + O (water): nitration of the aromatic ring with nitric acid; -21.5
O=c1ccoc(-c2ccccc2)c1 + ClCl (chlorine) = O=c1ccoc(-c2cccc(Cl)c2)c1 + Cl (hydrogen chloride): chlorination of the aromatic ring; -28.9
O=c1ccoc(-c2ccccc2)c1 + ClCl (chlorine) = O=c1cc(-c2ccccc2)occ1Cl + Cl (hydrogen chloride): chlorination of the aromatic ring; -26.0
CN(C=O)CF + O (water) = CNCF + O=CO (formic acid): hydrolysis of the C(=O)-N bond; 5.1
CN(C=O)CF + OO (hydrogen peroxide) = CN(CF)C(=O)O + O (water): oxidation of the C(=O)-H group with hydrogen peroxide; -82.0
CN(C=O)CF + ClCl (chlorine) = O=CN(CF)CCl + Cl (hydrogen chloride): chlorination of a saturated carbon; -28.4
CN(C=O)CF + ClCl (chlorine) = CN(C=O)C(F)Cl + Cl (hydrogen chloride): chlorination of a saturated carbon; -28.6
Brc1cnccc1C1CC1 + ClCl (chlorine) = ClC1CC1c1ccncc1Br + Cl (hydrogen chloride): chlorination of a saturated carbon; -27.8
Brc1cnccc1C1CC1 + ClCl (chlorine) = Clc1nccc(C2CC2)c1Br + Cl (hydrogen chloride): chlorination of the aromatic ring; -28.6
Brc1cnccc1C1CC1 + O[N+](=O)[O-] (nitric acid) = O=[N+]([O-])c1cc(C2CC2)c(Br)cn1 + O (water): nitration of the aromatic ring with nitric acid; -28.3
Brc1cnccc1C1CC1 + ClCl (chlorine) = Clc1cc(C2CC2)c(Br)cn1 + Cl (hydrogen chloride): chlorination of the aromatic ring; -30.4
NC(=O)N1CCN(O)CC1 + ClCl (chlorine) = NC(=O)N1CCN(O)C(Cl)C1 + Cl (hydrogen chloride): chlorination of a saturated carbon; -32.9
NC(=O)N1CCN(O)CC1 + O (water) = N (ammonia) + O=C(O)N1CCN(O)CC1: hydrolysis of the C(=O)-N bond; -1.9
NC(=O)N1CCN(O)CC1 + ClCl (chlorine) = NC(=O)N1CCN(O)CC1Cl + Cl (hydrogen chloride): chlorination of a saturated carbon; -33.0
C=CCNC(=O)NCN + C (methane) = C=C (ethylene) + CCNC(=O)NCN: exchange of groups with methane; 4.4
C=CCNC(=O)NCN + O (water) = CC(O)CNC(=O)NCN: addition of water to the C=C bond; -14.5
C=CCNC(=O)NCN + Br (hydrogen bromide) = CC(Br)CNC(=O)NCN: addition of hydrogen bromide to the C=C bond; -21.9
C=CCNC(=O)NCN + Br (hydrogen bromide) = NCNC(=O)NCCCBr: addition of hydrogen bromide to the C=C bond; -17.0